## Computed geometry and vibrations (gas phase, Å, at the energy minimum)

### C=CN1C[C@@H](OC)CC1=O, C7H11NO2

21
C7H11NO2
C 1.667 -1.964 2.356
C 0.474 -2.007 1.756
N 0.029 -1.077 0.827
C 0.805 0.067 0.397
C -0.203 0.909 -0.384
O 0.487 1.589 -1.402
C -0.330 2.529 -2.068
C -1.245 -0.101 -0.865
C -1.153 -1.234 0.137
O -1.947 -2.131 0.306
H 1.926 -2.726 3.072
H 2.394 -1.193 2.149
H -0.251 -2.784 1.949
H 1.215 0.599 1.254
H 1.628 -0.230 -0.258
H -0.676 1.634 0.288
H 0.292 3.026 -2.805
H -1.168 2.043 -2.575
H -0.724 3.270 -1.367
H -2.263 0.273 -0.923
H -0.958 -0.492 -1.844

Harmonic vibrations (cm^-1): 66, 101, 120, 153, 186, 212, 232, 264, 364, 433, 452, 534, 598, 609, 654, 712, 796, 860, 888, 935, 1016, 1020, 1038, 1063, 1084, 1137, 1171, 1184, 1192, 1220, 1260, 1272, 1292, 1308, 1364, 1375, 1396, 1426, 1469, 1471, 1485, 1503, 1517, 1533, 1689, 1785, 3000, 3005, 3039, 3058, 3066, 3100, 3140, 3149, 3172, 3216, 3269
Zero-point energy: 464.5 kJ/mol
Entropy at 298.15 K (vibrations below 60 cm^-1 counted as 60): 411.0 J/(mol K)
Rotational constants (GHz): 2.461, 0.872, 0.661

### C[C@@H]1CC[C@@H](N(C)c2ccccc2)[C@@H]2NC[C@H](NN)CC[C@@H]21, C18H30N4

52
C18H30N4
C 1.615 1.149 -3.724
C 1.640 0.904 -2.221
C 2.238 -0.461 -1.889
C 2.386 -0.637 -0.383
C 1.039 -0.449 0.309
N 1.106 -0.624 1.767
C 2.203 0.054 2.425
C 0.727 -1.869 2.288
C 1.462 -2.507 3.294
C 1.038 -3.725 3.820
C -0.118 -4.336 3.358
C -0.861 -3.701 2.366
C -0.456 -2.484 1.843
C 0.405 0.897 -0.038
N -0.890 0.964 0.616
C -1.693 2.118 0.252
C -2.493 1.899 -1.069
N -3.936 2.082 -0.909
N -4.324 3.360 -0.408
C -2.266 0.505 -1.640
C -0.851 0.270 -2.197
C 0.266 1.099 -1.553
H 2.631 1.191 -4.116
H 1.120 2.090 -3.966
H 1.094 0.349 -4.250
H 2.303 1.655 -1.775
H 1.603 -1.253 -2.298
H 3.210 -0.560 -2.376
H 2.781 -1.626 -0.138
H 3.105 0.099 -0.013
H 0.366 -1.218 -0.065
H 2.297 1.057 2.013
H 1.987 0.146 3.488
H 3.169 -0.452 2.312
H 2.375 -2.068 3.666
H 1.628 -4.196 4.594
H -0.441 -5.283 3.767
H -1.778 -4.149 2.007
H -1.075 -1.981 1.113
H 1.077 1.701 0.316
H -0.755 0.902 1.616
H -2.412 2.272 1.061
H -1.088 3.034 0.183
H -2.182 2.645 -1.806
H -4.289 1.398 -0.251
H -4.386 3.984 -1.202
H -3.623 3.742 0.220
H -2.993 0.358 -2.439
H -2.484 -0.221 -0.858
H -0.620 -0.796 -2.141
H -0.861 0.521 -3.258
H 0.004 2.152 -1.708

Harmonic vibrations (cm^-1): 17, 40, 49, 56, 84, 119, 139, 150, 161, 183, 201, 212, 235, 252, 266, 272, 294, 311, 316, 325, 338, 359, 384, 416, 429, 446, 462, 477, 494, 509, 529, 551, 570, 589, 605, 624, 642, 710, 736, 768, 781, 796, 820, 840, 854, 868, 884, 889, 905, 925, 944, 955, 974, 978, 980, 995, 1004, 1008, 1014, 1035, 1040, 1052, 1077, 1090, 1106, 1111, 1118, 1130, 1137, 1149, 1150, 1151, 1169, 1174, 1188, 1209, 1214, 1216, 1237, 1243, 1260, 1272, 1291, 1300, 1312, 1316, 1322, 1326, 1336, 1341, 1344, 1359, 1366, 1373, 1377, 1383, 1386, 1399, 1409, 1412, 1416, 1424, 1433, 1461, 1474, 1486, 1488, 1493, 1498, 1500, 1501, 1505, 1507, 1510, 1514, 1529, 1539, 1624, 1651, 1681, 2889, 2941, 2981, 2989, 3009, 3020, 3024, 3028, 3030, 3039, 3054, 3058, 3066, 3075, 3078, 3082, 3102, 3104, 3106, 3111, 3126, 3177, 3183, 3195, 3206, 3215, 3437, 3504, 3547, 3560
Zero-point energy: 1236.9 kJ/mol
Entropy at 298.15 K (vibrations below 60 cm^-1 counted as 60): 612.7 J/(mol K)
Rotational constants (GHz): 0.374, 0.186, 0.146

### C[C@@H]1CC[C@@H](N(C)c2ccccc2)[C@@H]2NC[C@H](NN)CC[C@H]21, C18H30N4

52
C18H30N4
C -3.908 2.089 -0.098
C -2.422 1.965 -0.420
C -2.253 1.697 -1.914
C -0.796 1.582 -2.330
C -0.068 0.530 -1.503
N 1.321 0.380 -1.936
C 2.218 1.425 -1.491
C 1.850 -0.914 -2.005
C 1.105 -1.955 -2.585
C 1.625 -3.236 -2.687
C 2.909 -3.523 -2.235
C 3.663 -2.497 -1.682
C 3.146 -1.210 -1.564
C -0.212 0.825 0.001
N 0.636 -0.095 0.737
C 0.876 0.226 2.128
C -0.103 -0.392 3.117
N 0.169 -1.825 3.234
N 1.318 -2.160 4.006
C -1.565 -0.245 2.698
C -1.924 1.009 1.898
C -1.706 0.868 0.387
H -4.093 2.474 0.903
H -4.387 2.768 -0.803
H -4.401 1.118 -0.185
H -1.935 2.922 -0.189
H -2.744 2.487 -2.486
H -2.777 0.765 -2.157
H -0.710 1.321 -3.385
H -0.307 2.551 -2.201
H -0.560 -0.428 -1.677
H 1.731 2.390 -1.618
H 3.114 1.423 -2.109
H 2.510 1.316 -0.440
H 0.122 -1.754 -2.989
H 1.024 -4.012 -3.143
H 3.313 -4.521 -2.320
H 4.665 -2.693 -1.325
H 3.751 -0.446 -1.102
H 0.193 1.828 0.192
H 0.355 -1.062 0.628
H 0.866 1.312 2.232
H 1.885 -0.097 2.405
H 0.049 0.105 4.091
H -0.616 -2.279 3.682
H 1.487 -1.454 4.718
H 2.118 -2.164 3.390
H -2.182 -0.292 3.598
H -1.830 -1.120 2.098
H -1.386 1.883 2.277
H -2.980 1.209 2.070
H -2.151 -0.093 0.089

Harmonic vibrations (cm^-1): 22, 35, 46, 54, 65, 102, 125, 154, 182, 193, 206, 235, 246, 257, 264, 286, 295, 300, 316, 336, 348, 358, 378, 415, 424, 450, 458, 460, 476, 489, 517, 522, 548, 562, 620, 625, 633, 706, 713, 766, 783, 792, 832, 837, 841, 858, 868, 891, 907, 938, 947, 956, 972, 975, 980, 990, 1010, 1021, 1027, 1042, 1045, 1053, 1080, 1097, 1108, 1109, 1118, 1126, 1142, 1145, 1152, 1158, 1162, 1173, 1195, 1198, 1202, 1210, 1233, 1244, 1249, 1264, 1280, 1290, 1305, 1315, 1322, 1333, 1334, 1342, 1354, 1358, 1367, 1372, 1373, 1383, 1388, 1391, 1398, 1404, 1413, 1420, 1429, 1452, 1487, 1487, 1490, 1495, 1496, 1500, 1502, 1504, 1508, 1517, 1520, 1531, 1540, 1623, 1650, 1683, 2912, 2960, 2983, 2990, 2994, 3008, 3016, 3020, 3025, 3028, 3028, 3065, 3067, 3068, 3074, 3086, 3088, 3097, 3099, 3123, 3128, 3175, 3181, 3194, 3208, 3219, 3427, 3523, 3524, 3568
Zero-point energy: 1235.4 kJ/mol
Entropy at 298.15 K (vibrations below 60 cm^-1 counted as 60): 614.4 J/(mol K)
Rotational constants (GHz): 0.322, 0.234, 0.159

### C[C@@H]1CC[C@H](N(C)c2ccccc2)[C@@H]2NC[C@@H](NN)CC[C@@H]21, C18H30N4

52
C18H30N4
C 0.945 -2.248 -2.778
C 0.659 -2.718 -1.349
C -0.798 -3.179 -1.239
C -1.769 -2.000 -1.274
C -1.482 -1.093 -0.089
N -2.470 -0.031 0.098
C -3.021 0.624 -1.072
C -2.372 0.738 1.256
C -2.783 2.082 1.281
C -2.721 2.831 2.451
C -2.240 2.281 3.631
C -1.822 0.953 3.618
C -1.882 0.194 2.459
C -0.038 -0.559 -0.118
N 0.140 0.515 -1.092
C 0.932 1.628 -0.584
C 2.415 1.358 -0.307
N 2.941 2.584 0.291
N 4.356 2.664 0.415
C 2.697 0.088 0.509
C 2.420 -1.209 -0.259
C 0.970 -1.711 -0.220
H 1.974 -1.925 -2.917
H 0.771 -3.076 -3.467
H 0.289 -1.437 -3.093
H 1.301 -3.587 -1.173
H -1.025 -3.874 -2.050
H -0.937 -3.727 -0.303
H -2.801 -2.353 -1.225
H -1.658 -1.458 -2.214
H -1.548 -1.744 0.787
H -4.001 1.032 -0.824
H -3.166 -0.106 -1.860
H -2.382 1.424 -1.455
H -3.144 2.557 0.383
H -3.046 3.862 2.427
H -2.190 2.867 4.537
H -1.446 0.496 4.523
H -1.558 -0.834 2.503
H 0.112 -0.093 0.857
H 0.539 0.171 -1.953
H 0.455 1.970 0.340
H 0.873 2.457 -1.288
H 2.925 1.246 -1.272
H 2.558 2.702 1.220
H 4.717 3.000 -0.467
H 4.769 1.753 0.587
H 2.143 0.121 1.452
H 3.755 0.092 0.781
H 3.063 -2.006 0.120
H 2.731 -1.043 -1.292
H 0.849 -2.279 0.711

Harmonic vibrations (cm^-1): 14, 38, 50, 56, 88, 109, 118, 148, 168, 181, 232, 242, 248, 253, 261, 269, 289, 292, 330, 340, 355, 372, 395, 405, 419, 423, 443, 456, 478, 500, 544, 563, 564, 595, 625, 654, 680, 700, 704, 765, 777, 784, 814, 827, 829, 833, 872, 882, 888, 932, 936, 949, 970, 975, 987, 990, 1000, 1006, 1024, 1032, 1050, 1056, 1068, 1084, 1101, 1110, 1122, 1125, 1132, 1140, 1148, 1155, 1168, 1168, 1176, 1200, 1212, 1217, 1223, 1248, 1260, 1261, 1288, 1308, 1309, 1329, 1334, 1339, 1344, 1348, 1348, 1363, 1367, 1372, 1378, 1384, 1386, 1398, 1400, 1405, 1414, 1424, 1441, 1461, 1484, 1488, 1491, 1492, 1498, 1503, 1505, 1511, 1514, 1520, 1526, 1527, 1541, 1621, 1652, 1680, 2982, 2995, 3010, 3014, 3020, 3022, 3024, 3027, 3034, 3041, 3047, 3058, 3067, 3071, 3076, 3086, 3090, 3093, 3106, 3126, 3160, 3176, 3183, 3204, 3210, 3228, 3446, 3514, 3556, 3564
Zero-point energy: 1238.3 kJ/mol
Entropy at 298.15 K (vibrations below 60 cm^-1 counted as 60): 611.1 J/(mol K)
Rotational constants (GHz): 0.314, 0.254, 0.169

### C=CC[C@@H](O)[C@@H](O)C(C)C, C8H16O2

26
C8H16O2
C -1.943 -2.209 -2.542
C -1.628 -0.981 -2.129
C -0.437 -0.656 -1.284
C -0.862 -0.351 0.151
O -1.554 -1.462 0.717
C 0.309 -0.105 1.099
O 1.075 -1.292 1.221
C 1.248 1.019 0.687
C 0.494 2.322 0.443
C 2.317 1.218 1.755
H -2.835 -2.398 -3.122
H -1.302 -3.053 -2.321
H -2.292 -0.157 -2.372
H 0.264 -1.490 -1.270
H 0.081 0.215 -1.691
H -1.519 0.525 0.161
H -2.136 -1.822 0.041
H -0.128 0.152 2.075
H 0.438 -1.998 1.372
H 1.743 0.709 -0.238
H -0.099 2.592 1.320
H -0.178 2.265 -0.412
H 1.198 3.133 0.259
H 1.859 1.552 2.689
H 3.032 1.978 1.442
H 2.853 0.293 1.950

Harmonic vibrations (cm^-1): 61, 78, 105, 116, 157, 213, 230, 254, 285, 310, 326, 378, 401, 427, 449, 461, 493, 501, 658, 708, 846, 880, 915, 935, 948, 952, 973, 994, 1026, 1039, 1075, 1105, 1143, 1164, 1170, 1204, 1249, 1275, 1285, 1298, 1328, 1350, 1351, 1370, 1395, 1405, 1420, 1436, 1453, 1459, 1488, 1497, 1500, 1513, 1523, 1688, 2972, 3020, 3030, 3031, 3040, 3052, 3100, 3105, 3107, 3114, 3138, 3140, 3146, 3236, 3789, 3797
Zero-point energy: 610.5 kJ/mol
Entropy at 298.15 K (vibrations below 60 cm^-1 counted as 60): 445.3 J/(mol K)
Rotational constants (GHz): 2.336, 0.729, 0.647